Reaction enthalpies from bond strengths (computed, isolated molecules, 298.15 K, bond dissociation enthalpies in kJ/mol, machine-learned potential, ±2 kJ/mol):

O=C(CF)CC(F)(F)F + Cl -> O=C(CF)C(Cl)C(F)(F)F + [H][H]
Broken: C-H in O=C(CF)CC(F)(F)F 409.1, Cl-H in Cl 431.1
Formed: C-Cl in O=C(CF)C(Cl)C(F)(F)F 308.4, H-H in [H][H] 435.4
ΔH = 840.2 - 743.8 = 96.4 kJ/mol

OCc1nc(Br)c[nH]1 + S -> OCc1nc(S)c[nH]1 + Br
Broken: C-Br in OCc1nc(Br)c[nH]1 357.1, S-H in S 380.5
Formed: C-S in OCc1nc(S)c[nH]1 387.0, Br-H in Br 364.7
ΔH = 737.6 - 751.7 = -14.1 kJ/mol